## Proton affinities of CN(C)c1ccnc(Cl)c1 (calculated, isolated molecules, 298.15 K, ±0.5 kcal/mol)

ion formed	atom	proton affinity (kcal/mol)
CN(C)c1cc[nH+]c(Cl)c1	N	233.6
C[NH+](C)c1ccnc(Cl)c1	N	211.3